## Calculated enthalpies of isomers (isolated molecules, 298.15 K, from a machine-learned potential, ±1.1 kJ/mol)

### C13H15FO2

isomer: relative enthalpy (kJ/mol)
CC(C)/C(O)=C/C(=O)Cc1ccc(F)cc1: 0.0
CC(C)/C(O)=C\C(=O)Cc1ccc(F)cc1: 43.9

### C18H31N3O2S

CC[C@]1(COC)C[C@H](/C(=C\COc2nnns2)C(C)(C)C)C[C@H]1C: 0.0
CC[C@]1(COC)C[C@H](/C(=C\COc2nnns2)C(C)(C)C)C[C@@H]1C: 8.6
CC[C@]1(COC)C[C@H](/C(=C/COc2nnns2)C(C)(C)C)C[C@H]1C: 14.6
CC[C@]1(COC)C[C@H](/C(=C/COc2nnns2)C(C)(C)C)C[C@@H]1C: 20.1

### C7H14S

CSC/C=C/C(C)C: 0.0
CSC/C=C\C(C)C: 5.0